Bond strengths of CCCOC(=O)CBr, calculated (isolated molecules, 298.15 K, ±0.02 eV)

bond: radicals formed, bond dissociation enthalpy (eV)
C-Br: [CH2]C(=O)OCCC + bromine atom ([Br]), 2.755
C-C: CCCO[C]=O + [CH2]Br, 3.870
C-C: ethyl radical ([CH2]C) + [CH2]OC(=O)CBr, 3.905
C-O: [CH2]CC + [O]C(=O)CBr, 3.942
C-C: methyl radical ([CH3]) + [CH2]COC(=O)CBr, 3.953
C-H: CCCOC(=O)[CH]Br + hydrogen atom ([H]), 4.054
C-O: CCC[O] + O=[C]CBr, 4.263
C-H: CC[CH]OC(=O)CBr + hydrogen atom ([H]), 4.274
C-H: C[CH]COC(=O)CBr + hydrogen atom ([H]), 4.306
C-H: [CH2]CCOC(=O)CBr + hydrogen atom ([H]), 4.415